Bond dissociation enthalpies, calculated (gas phase, 298.15 K, ±3 kJ/mol):

COCC(=O)Nc1cccc(OC(C)=O)c1:

{"bond": "C-N", "radicals_formed": "COCC([NH])=O + CC(=O)Oc1c[c]ccc1", "bond_dissociation_enthalpy_kj_per_mol": 479}
{"bond": "C-H", "radicals_formed": "COCC(=O)Nc1cc[c]c(OC(C)=O)c1 + hydrogen atom ([H])", "bond_dissociation_enthalpy_kj_per_mol": 478}
{"bond": "C-H", "radicals_formed": "COCC(=O)Nc1[c]ccc(OC(C)=O)c1 + hydrogen atom ([H])", "bond_dissociation_enthalpy_kj_per_mol": 477}
{"bond": "C-H", "radicals_formed": "COCC(=O)Nc1[c]c(OC(C)=O)ccc1 + hydrogen atom ([H])", "bond_dissociation_enthalpy_kj_per_mol": 476}
{"bond": "C-H", "radicals_formed": "COCC(=O)Nc1c[c]cc(OC(C)=O)c1 + hydrogen atom ([H])", "bond_dissociation_enthalpy_kj_per_mol": 473}
{"bond": "N-H", "radicals_formed": "COCC(=O)[N]c1cccc(OC(C)=O)c1 + hydrogen atom ([H])", "bond_dissociation_enthalpy_kj_per_mol": 419}
{"bond": "C-O", "radicals_formed": "COCC(=O)Nc1c[c]ccc1 + CC([O])=O", "bond_dissociation_enthalpy_kj_per_mol": 418}
{"bond": "C-H", "radicals_formed": "[CH2]C(=O)Oc1cccc(NC(=O)COC)c1 + hydrogen atom ([H])", "bond_dissociation_enthalpy_kj_per_mol": 413}
{"bond": "C-H", "radicals_formed": "[CH2]OCC(=O)Nc1cccc(OC(C)=O)c1 + hydrogen atom ([H])", "bond_dissociation_enthalpy_kj_per_mol": 407}
{"bond": "C-C", "radicals_formed": "COCC(=O)Nc1cccc(O[C]=O)c1 + methyl radical ([CH3])", "bond_dissociation_enthalpy_kj_per_mol": 390}
{"bond": "C-H", "radicals_formed": "CO[CH]C(=O)Nc1cccc(OC(C)=O)c1 + hydrogen atom ([H])", "bond_dissociation_enthalpy_kj_per_mol": 372}
{"bond": "C-N", "radicals_formed": "COC[C]=O + CC(=O)Oc1cccc([NH])c1", "bond_dissociation_enthalpy_kj_per_mol": 363}
{"bond": "C-C", "radicals_formed": "[CH2]OC + CC(=O)Oc1cccc(N[C]=O)c1", "bond_dissociation_enthalpy_kj_per_mol": 359}
{"bond": "C-O", "radicals_formed": "methyl radical ([CH3]) + CC(=O)Oc1cccc(NC(=O)C[O])c1", "bond_dissociation_enthalpy_kj_per_mol": 351}
{"bond": "C-O", "radicals_formed": "methoxy radical (C[O]) + [CH2]C(=O)Nc1cccc(OC(C)=O)c1", "bond_dissociation_enthalpy_kj_per_mol": 348}
{"bond": "C-O", "radicals_formed": "COCC(=O)Nc1cccc([O])c1 + acetyl radical (C[C]=O)", "bond_dissociation_enthalpy_kj_per_mol": 318}

COCC(=O)Nc1cccc(S(C)(=O)=O)c1:

{"bond": "C-H", "radicals_formed": "COCC(=O)Nc1cc[c]c(S(C)(=O)=O)c1 + hydrogen atom ([H])", "bond_dissociation_enthalpy_kj_per_mol": 481}
{"bond": "C-N", "radicals_formed": "COCC([NH])=O + CS(=O)(=O)c1c[c]ccc1", "bond_dissociation_enthalpy_kj_per_mol": 481}
{"bond": "C-H", "radicals_formed": "COCC(=O)Nc1[c]c(S(C)(=O)=O)ccc1 + hydrogen atom ([H])", "bond_dissociation_enthalpy_kj_per_mol": 479}
{"bond": "C-H", "radicals_formed": "COCC(=O)Nc1[c]ccc(S(C)(=O)=O)c1 + hydrogen atom ([H])", "bond_dissociation_enthalpy_kj_per_mol": 476}
{"bond": "C-H", "radicals_formed": "COCC(=O)Nc1c[c]cc(S(C)(=O)=O)c1 + hydrogen atom ([H])", "bond_dissociation_enthalpy_kj_per_mol": 473}
{"bond": "C-H", "radicals_formed": "[CH2]S(=O)(=O)c1cccc(NC(=O)COC)c1 + hydrogen atom ([H])", "bond_dissociation_enthalpy_kj_per_mol": 436}
{"bond": "N-H", "radicals_formed": "COCC(=O)[N]c1cccc(S(C)(=O)=O)c1 + hydrogen atom ([H])", "bond_dissociation_enthalpy_kj_per_mol": 427}
{"bond": "C-H", "radicals_formed": "[CH2]OCC(=O)Nc1cccc(S(C)(=O)=O)c1 + hydrogen atom ([H])", "bond_dissociation_enthalpy_kj_per_mol": 408}
{"bond": "C-H", "radicals_formed": "CO[CH]C(=O)Nc1cccc(S(C)(=O)=O)c1 + hydrogen atom ([H])", "bond_dissociation_enthalpy_kj_per_mol": 371}
{"bond": "C-N", "radicals_formed": "COC[C]=O + CS(=O)(=O)c1cccc([NH])c1", "bond_dissociation_enthalpy_kj_per_mol": 368}
{"bond": "C-C", "radicals_formed": "[CH2]OC + CS(=O)(=O)c1cccc(N[C]=O)c1", "bond_dissociation_enthalpy_kj_per_mol": 361}
{"bond": "C-O", "radicals_formed": "methyl radical ([CH3]) + CS(=O)(=O)c1cccc(NC(=O)C[O])c1", "bond_dissociation_enthalpy_kj_per_mol": 353}
{"bond": "C-O", "radicals_formed": "methoxy radical (C[O]) + [CH2]C(=O)Nc1cccc(S(C)(=O)=O)c1", "bond_dissociation_enthalpy_kj_per_mol": 351}
{"bond": "C-S", "radicals_formed": "COCC(=O)Nc1c[c]ccc1 + C[S](=O)=O", "bond_dissociation_enthalpy_kj_per_mol": 348}
{"bond": "C-S", "radicals_formed": "COCC(=O)Nc1cccc([S](=O)=O)c1 + methyl radical ([CH3])", "bond_dissociation_enthalpy_kj_per_mol": 300}

COCC(=O)Nc1cccc(SC)c1:

{"bond": "C-N", "radicals_formed": "COCC([NH])=O + CSc1c[c]ccc1", "bond_dissociation_enthalpy_kj_per_mol": 480}
{"bond": "C-H", "radicals_formed": "COCC(=O)Nc1[c]ccc(SC)c1 + hydrogen atom ([H])", "bond_dissociation_enthalpy_kj_per_mol": 477}
{"bond": "C-H", "radicals_formed": "COCC(=O)Nc1cc[c]c(SC)c1 + hydrogen atom ([H])", "bond_dissociation_enthalpy_kj_per_mol": 477}
{"bond": "C-H", "radicals_formed": "COCC(=O)Nc1c[c]cc(SC)c1 + hydrogen atom ([H])", "bond_dissociation_enthalpy_kj_per_mol": 472}
{"bond": "C-H", "radicals_formed": "COCC(=O)Nc1[c]c(SC)ccc1 + hydrogen atom ([H])", "bond_dissociation_enthalpy_kj_per_mol": 470}
{"bond": "N-H", "radicals_formed": "COCC(=O)[N]c1cccc(SC)c1 + hydrogen atom ([H])", "bond_dissociation_enthalpy_kj_per_mol": 421}
{"bond": "C-H", "radicals_formed": "[CH2]OCC(=O)Nc1cccc(SC)c1 + hydrogen atom ([H])", "bond_dissociation_enthalpy_kj_per_mol": 407}
{"bond": "C-H", "radicals_formed": "[CH2]Sc1cccc(NC(=O)COC)c1 + hydrogen atom ([H])", "bond_dissociation_enthalpy_kj_per_mol": 395}
{"bond": "C-H", "radicals_formed": "CO[CH]C(=O)Nc1cccc(SC)c1 + hydrogen atom ([H])", "bond_dissociation_enthalpy_kj_per_mol": 372}
{"bond": "C-S", "radicals_formed": "COCC(=O)Nc1c[c]ccc1 + C[S]", "bond_dissociation_enthalpy_kj_per_mol": 364}
{"bond": "C-N", "radicals_formed": "COC[C]=O + CSc1cccc([NH])c1", "bond_dissociation_enthalpy_kj_per_mol": 363}
{"bond": "C-C", "radicals_formed": "[CH2]OC + CSc1cccc(N[C]=O)c1", "bond_dissociation_enthalpy_kj_per_mol": 358}
{"bond": "C-O", "radicals_formed": "methyl radical ([CH3]) + CSc1cccc(NC(=O)C[O])c1", "bond_dissociation_enthalpy_kj_per_mol": 351}
{"bond": "C-O", "radicals_formed": "methoxy radical (C[O]) + [CH2]C(=O)Nc1cccc(SC)c1", "bond_dissociation_enthalpy_kj_per_mol": 347}
{"bond": "C-S", "radicals_formed": "COCC(=O)Nc1cccc([S])c1 + methyl radical ([CH3])", "bond_dissociation_enthalpy_kj_per_mol": 284}